Conformers (computed, gas phase, atoms numbered as in the SMILES, hydrogens last, machine-learned potential, ±0.4 kJ/mol)

COc1n[nH]c(C(C)=O)n1

{"conformer": "1", "shape": "C1-O2-C3-N4 0°; N5-C6-C7-C8 -180°", "relative_energy_kj_per_mol": 0.00}
{"conformer": "2", "shape": "C1-O2-C3-N4 180°; N5-C6-C7-C8 180°", "relative_energy_kj_per_mol": 2.44}
{"conformer": "3", "shape": "C1-O2-C3-N4 -180°; N5-C6-C7-C8 0°", "relative_energy_kj_per_mol": 27.85}

17
COc1n[nH]c(C(C)=O)n1 conformer 1, 0.00 kJ/mol
C -2.015 -0.035 -2.840
O -1.266 0.767 -1.928
C -0.666 0.089 -0.958
N -0.741 -1.230 -0.820
N 0.015 -1.426 0.283
C 0.490 -0.260 0.736
C 1.349 -0.179 1.939
C 1.814 1.182 2.347
O 1.628 -1.205 2.527
N 0.077 0.737 -0.032
H -1.364 -0.744 -3.347
H -2.796 -0.580 -2.315
H -2.447 0.660 -3.551
H 0.167 -2.342 0.668
H 2.373 1.637 1.530
H 2.429 1.104 3.237
H 0.952 1.823 2.528

17
COc1n[nH]c(C(C)=O)n1 conformer 2, 2.44 kJ/mol
C 1.243 2.750 0.388
O 1.322 1.819 1.466
C 0.760 0.640 1.227
N 0.779 -0.303 2.164
N 0.128 -1.304 1.541
C -0.241 -0.942 0.310
C -0.975 -1.858 -0.590
C -1.334 -1.334 -1.945
O -1.247 -2.974 -0.195
N 0.148 0.306 0.068
H 1.743 3.644 0.742
H 0.205 2.965 0.143
H 1.745 2.357 -0.494
H -0.031 -2.190 1.990
H -1.953 -0.444 -1.841
H -0.431 -1.029 -2.472
H -1.860 -2.103 -2.500

17
COc1n[nH]c(C(C)=O)n1 conformer 3, 27.85 kJ/mol
C 0.140 -0.645 3.348
O -1.022 -0.261 2.610
C -0.814 -0.068 1.313
N -1.826 0.296 0.530
N -1.207 0.382 -0.664
C 0.099 0.080 -0.557
C 1.044 0.086 -1.702
C 0.475 0.461 -3.048
O 2.207 -0.199 -1.542
N 0.381 -0.215 0.705
H -0.195 -0.751 4.374
H 0.910 0.119 3.273
H 0.535 -1.587 2.975
H -1.734 0.648 -1.476
H 0.040 1.461 -3.016
H 1.272 0.438 -3.783
H -0.307 -0.241 -3.341

COc1n[nH]c(C(F)F)n1

{"conformer": "1", "shape": "C1-O2-C3-N4 0°; N5-C6-C7-F8 59°", "relative_energy_kj_per_mol": 0.00}
{"conformer": "2", "shape": "C1-O2-C3-N4 -180°; N5-C6-C7-F8 58°", "relative_energy_kj_per_mol": 3.17}

15
COc1n[nH]c(C(F)F)n1 conformer 1, 0.00 kJ/mol
C 0.729 1.735 -2.389
O 0.891 1.701 -0.971
C 0.339 0.651 -0.380
N -0.314 -0.305 -1.021
N -0.671 -1.121 0.005
C -0.224 -0.622 1.162
C -0.432 -1.260 2.491
F 0.101 -2.509 2.498
F -1.759 -1.405 2.738
N 0.425 0.506 0.968
H 1.222 2.642 -2.718
H 1.191 0.861 -2.845
H -0.327 1.757 -2.650
H -1.193 -1.960 -0.170
H 0.021 -0.670 3.282

15
COc1n[nH]c(C(F)F)n1 conformer 2, 3.17 kJ/mol
C 0.395 -2.795 0.300
O 0.512 -1.805 1.321
C 0.277 -0.559 0.925
N 0.359 0.438 1.790
N 0.055 1.498 1.003
C -0.185 1.098 -0.248
C -0.548 2.002 -1.373
F 0.417 2.940 -1.551
F -1.691 2.674 -1.086
N -0.055 -0.213 -0.347
H 0.604 -3.738 0.789
H 1.114 -2.612 -0.496
H -0.609 -2.798 -0.119
H 0.036 2.425 1.387
H -0.681 1.443 -2.295

COc1n[nH]c(N(CNC[Si](C)(C)C)C(=O)c2nnno2)n1

{"conformer": "1", "shape": "C1-O2-C3-N4 0°; N5-C6-N7-C8 -177°; C6-N7-C8-N9 113°; N7-C8-N9-C10 163°; C8-N9-C10-Si11 179°; hydrogen bond N5-H···O16 2.05 Å", "relative_energy_kj_per_mol": 0.00}
{"conformer": "2", "shape": "C1-O2-C3-N4 -1°; N5-C6-N7-C8 -175°; C6-N7-C8-N9 121°; N7-C8-N9-C10 -81°; C8-N9-C10-Si11 176°; hydrogen bond N5-H···O16 2.05 Å", "relative_energy_kj_per_mol": 0.31}
{"conformer": "3", "shape": "C1-O2-C3-N4 0°; N5-C6-N7-C8 -178°; C6-N7-C8-N9 89°; N7-C8-N9-C10 -178°; C8-N9-C10-Si11 -79°; hydrogen bond N5-H···O16 2.05 Å", "relative_energy_kj_per_mol": 10.06}
{"conformer": "4", "shape": "C1-O2-C3-N4 0°; N5-C6-N7-C8 -177°; C6-N7-C8-N9 94°; N7-C8-N9-C10 -176°; C8-N9-C10-Si11 -80°; hydrogen bond N5-H···O16 2.05 Å", "relative_energy_kj_per_mol": 10.09}
{"conformer": "5", "shape": "C1-O2-C3-N4 175°; N5-C6-N7-C8 -176°; C6-N7-C8-N9 80°; N7-C8-N9-C10 -146°; C8-N9-C10-Si11 169°; hydrogen bond N5-H···O16 2.06 Å", "relative_energy_kj_per_mol": 13.93}

COc1n[nH]c(N(COC(F)(F)F)c2cnncc2C(N)=O)n1

{"conformer": "1", "shape": "C1-O2-C3-N4 0°; N5-C6-N7-C8 180°; C6-N7-C8-O9 86°; N7-C8-O9-C10 178°; C8-O9-C10-F11 179°; hydrogen bond N21-H···O9 2.07 Å", "relative_energy_kj_per_mol": 0.00}
{"conformer": "2", "shape": "C1-O2-C3-N4 0°; N5-C6-N7-C8 151°; C6-N7-C8-O9 130°; N7-C8-O9-C10 -88°; C8-O9-C10-F11 -55°", "relative_energy_kj_per_mol": 8.15}
{"conformer": "3", "shape": "C1-O2-C3-N4 -177°; N5-C6-N7-C8 -27°; C6-N7-C8-O9 73°; N7-C8-O9-C10 90°; C8-O9-C10-F11 -60°", "relative_energy_kj_per_mol": 10.94}
{"conformer": "4", "shape": "C1-O2-C3-N4 0°; N5-C6-N7-C8 -167°; C6-N7-C8-O9 78°; N7-C8-O9-C10 163°; C8-O9-C10-F11 56°", "relative_energy_kj_per_mol": 12.53}

COc1n[nH]c(NC(=O)[C@@H]2CCCO2)n1

{"conformer": "1", "shape": "C1-O2-C3-N4 -1°; N5-C6-N7-C8 0°; C6-N7-C8-O9 0°; N7-C8-C10-C11 123°; hydrogen bond N5-H···O9 2.13 Å", "relative_energy_kj_per_mol": 0.00}
{"conformer": "2", "shape": "C1-O2-C3-N4 0°; N5-C6-N7-C8 0°; C6-N7-C8-O9 1°; N7-C8-C10-C11 113°; hydrogen bond N5-H···O9 2.13 Å", "relative_energy_kj_per_mol": 1.75}
{"conformer": "3", "shape": "C1-O2-C3-N4 -1°; N5-C6-N7-C8 0°; C6-N7-C8-O9 -1°; N7-C8-C10-C11 113°; hydrogen bond N5-H···O9 2.12 Å", "relative_energy_kj_per_mol": 1.78}
{"conformer": "4", "shape": "C1-O2-C3-N4 0°; N5-C6-N7-C8 0°; C6-N7-C8-O9 0°; N7-C8-C10-C11 118°; hydrogen bond N5-H···O9 2.13 Å", "relative_energy_kj_per_mol": 1.83}
{"conformer": "5", "shape": "C1-O2-C3-N4 -179°; N5-C6-N7-C8 0°; C6-N7-C8-O9 0°; N7-C8-C10-C11 123°; hydrogen bond N5-H···O9 2.13 Å", "relative_energy_kj_per_mol": 5.07}

COc1n[nH]c(NC(=O)Nc2cnoc2)n1

{"conformer": "1", "shape": "C1-O2-C3-N4 0°; N5-C6-N7-C8 180°; C6-N7-C8-O9 -180°; N7-C8-N10-C11 -180°; C8-N10-C11-C12 0°; hydrogen bond N10-H···N16 1.89 Å", "relative_energy_kj_per_mol": 0.00}
{"conformer": "2", "shape": "C1-O2-C3-N4 1°; N5-C6-N7-C8 1°; C6-N7-C8-O9 0°; N7-C8-N10-C11 -180°; C8-N10-C11-C12 179°; hydrogen bond N5-H···O9 2.13 Å", "relative_energy_kj_per_mol": 0.78}
{"conformer": "3", "shape": "C1-O2-C3-N4 180°; N5-C6-N7-C8 -179°; C6-N7-C8-O9 179°; N7-C8-N10-C11 180°; C8-N10-C11-C12 -180°; hydrogen bond N10-H···N16 1.91 Å", "relative_energy_kj_per_mol": 3.74}
{"conformer": "4", "shape": "C1-O2-C3-N4 0°; N5-C6-N7-C8 0°; C6-N7-C8-O9 0°; N7-C8-N10-C11 180°; C8-N10-C11-C12 -1°; hydrogen bond N5-H···O9 2.13 Å", "relative_energy_kj_per_mol": 6.04}
{"conformer": "5", "shape": "C1-O2-C3-N4 -180°; N5-C6-N7-C8 0°; C6-N7-C8-O9 0°; N7-C8-N10-C11 180°; C8-N10-C11-C12 -179°; hydrogen bond N5-H···O9 2.13 Å", "relative_energy_kj_per_mol": 7.02}